Reaction energies (computed, isolated molecules, 298.15 K, from a machine-learned potential, ±0.5 kcal/mol):

{"reaction": "O=CCCC=NO + [H][H] -> OCCCC=NO", "type": "reverse of the loss of hydrogen from the alcohol", "heat_of_reaction_kcal_per_mol": -18.3}